**Reaction thermochemistry, calculated (gas phase, 298.15 K, ±0.02 eV)**

reaction: type; ΔH (eV)
- CC(C)CS(C)=O + ClCl -> CC(C)CS(=O)CCl + Cl: chlorination of a saturated carbon; -1.092
- CC(C)CS(C)=O + ClCl -> CC(C)C(Cl)S(C)=O + Cl: chlorination of a saturated carbon; -1.261
- NCOC(=O)NCCl + O -> NCCl + NCOC(=O)O: hydrolysis of the C(=O)-N bond; 0.213
- NCOC(=O)NCCl + ClCl -> NCOC(=O)NC(Cl)Cl + Cl: chlorination of a saturated carbon; -1.072
- Fc1ccnc(Cl)c1 + ClCl -> Fc1ccnc(Cl)c1Cl + Cl: chlorination of the aromatic ring; -1.045
- Fc1ccnc(Cl)c1 + O[N+](=O)[O-] -> O=[N+]([O-])c1cc(F)cc(Cl)n1 + O: nitration of the aromatic ring with nitric acid; -1.117
- Cc1cncnc1Cl + O[N+](=O)[O-] -> Cc1cnc([N+](=O)[O-])nc1Cl + O: nitration of the aromatic ring with nitric acid; -1.012
- Cc1cncnc1Cl + ClCl -> Cc1cnc(Cl)nc1Cl + Cl: chlorination of the aromatic ring; -1.258
- C1CS1 + OO -> O=S1CC1 + O: oxidation of the sulfur atom with hydrogen peroxide; -2.149
- C1CS1 + ClCl -> ClC1CS1 + Cl: chlorination of a saturated carbon; -1.171
- FC(F)(F)C1COOC1 + ClCl -> FC(F)(F)C1COOC1Cl + Cl: chlorination of a saturated carbon; -1.304
- FC(F)(F)C1COOC1 + C -> CC1COOC1 + FC(F)F: exchange of groups with methane; 0.319
- CC=C=Cc1cccs1 + ClCl -> CC=C=Cc1sccc1Cl + Cl: chlorination of the aromatic ring; -1.232
- CC=C=Cc1cccs1 + [H][H] -> CC=CCc1cccs1: hydrogenation of the C=C bond; -1.605
- c1nsc2c1CCN2 + ClCl -> Clc1nsc2c1CCN2 + Cl: chlorination of the aromatic ring; -1.297
- c1nsc2c1CCN2 + ClCl -> ClC1Cc2cnsc2N1 + Cl: chlorination of a saturated carbon; -1.443
- C=C(CC)C1CO1 + BrBr -> CCC(Br)(CBr)C1CO1: addition of bromine to the C=C bond; -1.217
- C=C(CC)C1CO1 + Br -> CCC(CBr)C1CO1: addition of hydrogen bromide to the C=C bond; -0.664
- CC(F)CC(=O)O -> CC(C)F + O=C=O: loss of carbon dioxide; -0.341
- CC(F)CC(=O)O + C -> CC(=O)O + CC(C)F: exchange of groups with methane; 0.053
- CP(C)CBr + ClCl -> CP(CCl)CBr + Cl: chlorination of a saturated carbon; -1.109
- CP(C)CBr + ClCl -> CP(C)C(Cl)Br + Cl: chlorination of a saturated carbon; -1.069
- CSC(C)=NO + ClCl -> CC(=NO)SCCl + Cl: chlorination of a saturated carbon; -1.088
- CSC(C)=NO + OO -> CC(=NO)S(C)=O + O: oxidation of the sulfur atom with hydrogen peroxide; -2.012